**Reaction energies, calculated (gas phase, 298.15 K, ±4 kJ/mol)**

reaction: type, heat of reaction (kJ/mol), Gibbs energy of reaction (kJ/mol), log10 K
O=C(O)c1ccc2ccc(Cl)nc2c1 + CN -> CNC(=O)c1ccc2ccc(Cl)nc2c1 + O: condensation of the acid with methylamine, -27.0, -24.7, 4.3
O=C(O)c1ccc2ccc(Cl)nc2c1 -> Clc1ccc2ccccc2n1 + O=C=O: loss of carbon dioxide, -19.4, -64.2, 11.2
O=C(O)c1ccc2ccc(Cl)nc2c1 + ClCl -> O=C(O)c1ccc2cc(Cl)c(Cl)nc2c1 + Cl: chlorination of the aromatic ring, -109.2, -106.6, 18.7
O=C(O)c1ccc2ccc(Cl)nc2c1 + O[N+](=O)[O-] -> O=C(O)c1cc2nc(Cl)ccc2cc1[N+](=O)[O-] + O: nitration of the aromatic ring with nitric acid, -90.5, -84.1, 14.7
O=C(O)c1ccc2ccc(Cl)nc2c1 + ClCl -> O=C(O)c1ccc2c(Cl)cc(Cl)nc2c1 + Cl: chlorination of the aromatic ring, -118.6, -116.4, 20.4
O=C(O)c1ccc2ccc(Cl)nc2c1 + CO -> COC(=O)c1ccc2ccc(Cl)nc2c1 + O: esterification with methanol, -21.6, -16.6, 2.9
O=C(O)c1ccc2ccc(Cl)nc2c1 + C -> Cc1ccc2ccc(Cl)nc2c1 + O=CO: exchange of groups with methane, 36.3, 25.8, -4.5
O=C(O)c1ccc2ccc(Cl)nc2c1 + O[N+](=O)[O-] -> O=C(O)c1cc([N+](=O)[O-])c2ccc(Cl)nc2c1 + O: nitration of the aromatic ring with nitric acid, -104.7, -98.9, 17.3
O=C(O)c1ccc2ccc(O)cc2n1 -> Oc1ccc2cccnc2c1 + O=C=O: loss of carbon dioxide, -10.7, -56.6, 9.9
O=C(O)c1ccc2ccc(O)cc2n1 + ClCl -> O=C(O)c1cc(Cl)c2ccc(O)cc2n1 + Cl: chlorination of the aromatic ring, -120.1, -117.9, 20.7
O=C(O)c1ccc2ccc(O)cc2n1 + CN -> CNC(=O)c1ccc2ccc(O)cc2n1 + O: condensation of the acid with methylamine, -38.6, -37.6, 6.6
O=C(O)c1ccc2ccc(O)cc2n1 + O[N+](=O)[O-] -> O=C(O)c1ccc2c([N+](=O)[O-])cc(O)cc2n1 + O: nitration of the aromatic ring with nitric acid, -101.8, -96.1, 16.8
O=C(O)c1ccc2ccc(O)cc2n1 + C -> Cc1ccc2ccc(O)cc2n1 + O=CO: exchange of groups with methane, 37.6, 24.9, -4.4
O=C(O)c1ccc2ccc(O)cc2n1 + ClCl -> O=C(O)c1ccc2ccc(O)c(Cl)c2n1 + Cl: chlorination of the aromatic ring, -122.0, -119.1, 20.9
O=C(O)c1ccc2ccc(O)cc2n1 + CO -> COC(=O)c1ccc2ccc(O)cc2n1 + O: esterification with methanol, -6.0, -2.1, 0.4
O=C(O)c1ccc2ccc(O)cc2n1 + O[N+](=O)[O-] -> O=C(O)c1nc2cc(O)ccc2cc1[N+](=O)[O-] + O: nitration of the aromatic ring with nitric acid, -79.6, -74.5, 13.0
O=C(O)c1ccc2ccc(S)cc2n1 + ClCl -> O=C(O)c1cc(Cl)c2ccc(S)cc2n1 + Cl: chlorination of the aromatic ring, -119.8, -117.6, 20.6
O=C(O)c1ccc2ccc(S)cc2n1 + C -> Cc1ccc2ccc(S)cc2n1 + O=CO: exchange of groups with methane, 36.2, 23.6, -4.1
O=C(O)c1ccc2ccc(S)cc2n1 + O[N+](=O)[O-] -> O=C(O)c1cc([N+](=O)[O-])c2ccc(S)cc2n1 + O: nitration of the aromatic ring with nitric acid, -96.8, -91.2, 16.0
O=C(O)c1ccc2ccc(S)cc2n1 + CO -> COC(=O)c1ccc2ccc(S)cc2n1 + O: esterification with methanol, -6.6, -2.7, 0.5
O=C(O)c1ccc2ccc(S)cc2n1 + CN -> CNC(=O)c1ccc2ccc(S)cc2n1 + O: condensation of the acid with methylamine, -39.7, -38.6, 6.8
O=C(O)c1ccc2ccc(S)cc2n1 + ClCl -> O=C(O)c1ccc2c(Cl)cc(S)cc2n1 + Cl: chlorination of the aromatic ring, -117.8, -115.7, 20.3
O=C(O)c1ccc2ccc(S)cc2n1 -> Sc1ccc2cccnc2c1 + O=C=O: loss of carbon dioxide, -11.7, -57.7, 10.1
O=C(O)c1ccc2ccc(S)cc2n1 + O[N+](=O)[O-] -> O=C(O)c1ccc2c([N+](=O)[O-])cc(S)cc2n1 + O: nitration of the aromatic ring with nitric acid, -101.8, -96.2, 16.8
O=C(O)c1ccc2ccc(S)nc2c1 -> Sc1ccc2ccccc2n1 + O=C=O: loss of carbon dioxide, -18.3, -63.1, 11.0
O=C(O)c1ccc2ccc(S)nc2c1 + O[N+](=O)[O-] -> O=C(O)c1ccc2ccc(S)nc2c1[N+](=O)[O-] + O: nitration of the aromatic ring with nitric acid, -85.1, -78.2, 13.7
O=C(O)c1ccc2ccc(S)nc2c1 + ClCl -> O=C(O)c1ccc2cc(Cl)c(S)nc2c1 + Cl: chlorination of the aromatic ring, -116.8, -113.7, 19.9
O=C(O)c1ccc2ccc(S)nc2c1 + C -> Cc1ccc2ccc(S)nc2c1 + O=CO: exchange of groups with methane, 37.9, 27.2, -4.8
O=C(O)c1ccc2ccc(S)nc2c1 + CO -> COC(=O)c1ccc2ccc(S)nc2c1 + O: esterification with methanol, -21.1, -16.1, 2.8
O=C(O)c1ccc2ccc(S)nc2c1 + CN -> CNC(=O)c1ccc2ccc(S)nc2c1 + O: condensation of the acid with methylamine, -26.0, -23.8, 4.2
O=C(O)c1ccc2ccc(S)nc2c1 + ClCl -> O=C(O)c1cc(Cl)c2ccc(S)nc2c1 + Cl: chlorination of the aromatic ring, -119.7, -117.4, 20.6
O=C(O)c1ccc2ccc(S)nc2c1 + O[N+](=O)[O-] -> O=C(O)c1cc([N+](=O)[O-])c2ccc(S)nc2c1 + O: nitration of the aromatic ring with nitric acid, -106.6, -100.7, 17.6
O=C(O)c1ccc2ccc([N+](=O)[O-])cc2n1 + O[N+](=O)[O-] -> O=C(O)c1ccc2cc([N+](=O)[O-])c([N+](=O)[O-])cc2n1 + O: nitration of the aromatic ring with nitric acid, -74.9, -68.6, 12.0
O=C(O)c1ccc2ccc([N+](=O)[O-])cc2n1 + ClCl -> O=C(O)c1ccc2cc(Cl)c([N+](=O)[O-])cc2n1 + Cl: chlorination of the aromatic ring, -89.7, -88.2, 15.5
O=C(O)c1ccc2ccc([N+](=O)[O-])cc2n1 + C -> Cc1ccc2ccc([N+](=O)[O-])cc2n1 + O=CO: exchange of groups with methane, 29.7, 17.5, -3.1
O=C(O)c1ccc2ccc([N+](=O)[O-])cc2n1 -> O=[N+]([O-])c1ccc2cccnc2c1 + O=C=O: loss of carbon dioxide, -16.8, -62.8, 11.0
O=C(O)c1ccc2ccc([N+](=O)[O-])cc2n1 + CO -> COC(=O)c1ccc2ccc([N+](=O)[O-])cc2n1 + O: esterification with methanol, -10.1, -6.0, 1.1
O=C(O)c1ccc2ccc([N+](=O)[O-])cc2n1 + CN -> CNC(=O)c1ccc2ccc([N+](=O)[O-])cc2n1 + O: condensation of the acid with methylamine, -43.9, -42.4, 7.4
O=C(O)c1ccc2ccc([N+](=O)[O-])cc2n1 + 3 [H][H] -> Nc1ccc2ccc(C(=O)O)nc2c1 + 2 O: reduction of the nitro group with hydrogen, -473.3, -459.7, 80.5
O=C(O)c1ccc2ccc([N+](=O)[O-])cc2n1 + O[N+](=O)[O-] -> O=C(O)c1ccc2c([N+](=O)[O-])cc([N+](=O)[O-])cc2n1 + O: nitration of the aromatic ring with nitric acid, -94.3, -88.5, 15.5
O=C(O)c1ccc2cccnc2c1 + C -> Cc1ccc2cccnc2c1 + O=CO: exchange of groups with methane, 38.5, 28.2, -4.9
O=C(O)c1ccc2cccnc2c1 -> c1ccc2ncccc2c1 + O=C=O: loss of carbon dioxide, -17.9, -62.4, 10.9
O=C(O)c1ccc2cccnc2c1 + ClCl -> O=C(O)c1cc2ncccc2cc1Cl + Cl: chlorination of the aromatic ring, -97.3, -95.1, 16.7
O=C(O)c1ccc2cccnc2c1 + ClCl -> O=C(O)c1cc(Cl)c2cccnc2c1 + Cl: chlorination of the aromatic ring, -119.8, -117.5, 20.6
O=C(O)c1ccc2cccnc2c1 + CO -> COC(=O)c1ccc2cccnc2c1 + O: esterification with methanol, -21.0, -15.9, 2.8
O=C(O)c1ccc2cccnc2c1 + O[N+](=O)[O-] -> O=C(O)c1ccc2cccnc2c1[N+](=O)[O-] + O: nitration of the aromatic ring with nitric acid, -84.0, -77.4, 13.6
O=C(O)c1ccc2cccnc2c1 + O[N+](=O)[O-] -> O=C(O)c1ccc2c([N+](=O)[O-])ccnc2c1 + O: nitration of the aromatic ring with nitric acid, -101.7, -95.9, 16.8
O=C(O)c1ccc2cccnc2c1 + CN -> CNC(=O)c1ccc2cccnc2c1 + O: condensation of the acid with methylamine, -26.2, -23.9, 4.2